# Geometry (calculated, isolated molecules, Å, at the energy minimum)

## C=C(C)C/C=C\c1ccc(F)cc1, C12H13F

Rotational constants (GHz): 1.532, 0.405, 0.347

26
C=C(C)C/C=C\c1ccc(F)cc1
C 0.0510 1.3244 -2.5543
C 0.7412 1.7637 -1.5002
C 2.1609 2.2332 -1.6117
C 0.1721 1.8101 -0.1026
C -1.2827 1.4833 0.0207
C -1.8115 0.3372 0.4694
C -1.0834 -0.8743 0.8812
C -1.5498 -1.6150 1.9720
C -0.8961 -2.7630 2.3993
C 0.2282 -3.1752 1.7074
F 0.8642 -4.2898 2.1077
C 0.7099 -2.4882 0.6091
C 0.0466 -1.3372 0.1990
H 0.4983 1.3021 -3.5386
H -0.9685 0.9781 -2.4568
H 2.8157 1.6245 -0.9849
H 2.5189 2.1818 -2.6373
H 2.2551 3.2626 -1.2619
H 0.7649 1.1468 0.5336
H 0.3349 2.8205 0.2858
H -1.9714 2.2728 -0.2569
H -2.8900 0.2869 0.5704
H -2.4334 -1.2809 2.4996
H -1.2452 -3.3348 3.2461
H 1.5776 -2.8586 0.0837
H 0.3927 -0.8110 -0.6800

## CP(C)[C@@]1(/C=N/c2ncco2)NC[C@@H]1NC(=O)NC1CCCCC1, C16H26N5O2P

Rotational constants (GHz): 0.264, 0.157, 0.123

50
CP(C)[C@@]1(/C=N/c2ncco2)NC[C@@H]1NC(=O)NC1CCCCC1
C 4.1775 -0.2354 2.4712
P 3.4318 1.0872 1.4371
C 3.2790 0.1787 -0.1555
C 1.7002 1.0188 2.1507
C 0.9850 -0.2276 1.8031
N 0.6853 -1.0915 2.7006
C -0.0074 -2.2072 2.2674
N -0.6874 -2.4049 1.1792
C -1.1761 -3.6961 1.3192
C -0.7613 -4.2013 2.5009
O -0.0119 -3.2471 3.1271
N 1.7603 1.3413 3.5929
C 0.6497 2.3133 3.4572
C 0.8116 2.2936 1.9324
N -0.4201 2.1736 1.2009
C -0.3507 1.9544 -0.1601
O 0.6939 2.1025 -0.7759
N -1.5272 1.6008 -0.7554
C -1.5244 1.0676 -2.1103
C -0.9695 -0.3537 -2.1644
C -1.0198 -0.9087 -3.5839
C -2.4378 -0.8576 -4.1419
C -2.9891 0.5632 -4.0893
C -2.9374 1.1250 -2.6721
H 3.6238 -1.1744 2.4220
H 5.1948 -0.4088 2.1205
H 4.2239 0.1026 3.5046
H 2.9481 -0.8541 -0.0371
H 4.2635 0.1718 -0.6235
H 2.5928 0.7164 -0.8085
H 0.7372 -0.3916 0.7532
H -1.7888 -4.1582 0.5670
H -0.8912 -5.1332 3.0157
H 1.5352 0.5347 4.1645
H 0.8211 3.2616 3.9609
H -0.3213 1.9107 3.7623
H 1.3989 3.1149 1.5327
H -1.1880 1.7518 1.6961
H -2.2795 1.2983 -0.1594
H -0.8762 1.7207 -2.6972
H -1.5599 -0.9871 -1.4943
H 0.0541 -0.3524 -1.7871
H -0.3599 -0.3170 -4.2253
H -0.6390 -1.9306 -3.5976
H -3.0815 -1.5150 -3.5494
H -2.4579 -1.2314 -5.1665
H -4.0136 0.5915 -4.4623
H -2.3944 1.2030 -4.7477
H -3.2985 2.1540 -2.6474
H -3.5977 0.5328 -2.0272

## CP(C)[C@@]1(/C=N\c2ncco2)NC[C@@H]1NC(=O)NC1CCCCC1, C16H26N5O2P

Rotational constants (GHz): 0.326, 0.148, 0.125

50
CP(C)[C@@]1(/C=N\c2ncco2)NC[C@@H]1NC(=O)NC1CCCCC1
C 2.9899 -3.5475 1.9562
P 3.0064 -1.7720 1.4874
C 4.3958 -1.8143 0.2818
C 1.5852 -1.7108 0.2773
C 1.5465 -0.3194 -0.2841
N 1.1233 0.0612 -1.4239
C 0.5391 -0.8147 -2.3229
N -0.6981 -1.2108 -2.3444
C -0.7957 -1.9200 -3.5410
C 0.3892 -1.8800 -4.1769
O 1.2574 -1.1415 -3.4078
N 1.4558 -2.7781 -0.7345
C 0.3592 -3.4349 0.0099
C 0.2108 -2.1990 0.9121
N -0.9551 -1.4325 0.5910
C -1.0666 -0.1923 1.1948
O -0.4124 0.1102 2.1823
N -1.9846 0.6335 0.6109
C -2.0201 2.0426 0.9683
C -3.3343 2.6477 0.4960
C -3.4160 4.1297 0.8483
C -2.2259 4.9001 0.2861
C -0.9119 4.2918 0.7634
C -0.8301 2.8129 0.4008
H 3.8913 -3.7407 2.5375
H 2.1343 -3.7664 2.5928
H 2.9863 -4.2190 1.0958
H 5.3270 -1.9606 0.8282
H 4.4614 -0.8604 -0.2410
H 4.3012 -2.6141 -0.4554
H 1.9023 0.4683 0.3774
H -1.7105 -2.3934 -3.8471
H 0.7709 -2.2667 -5.1013
H 2.2873 -3.3368 -0.8750
H -0.5090 -3.6512 -0.6123
H 0.6528 -4.3324 0.5538
H 0.2621 -2.3540 1.9853
H -1.1961 -1.4491 -0.3965
H -2.2560 0.4022 -0.3324
H -1.9745 2.0864 2.0581
H -3.4044 2.5316 -0.5919
H -4.1674 2.0967 0.9343
H -3.4298 4.2365 1.9369
H -4.3524 4.5489 0.4778
H -2.2868 5.9505 0.5741
H -2.2603 4.8667 -0.8072
H -0.8392 4.3991 1.8500
H -0.0642 4.8290 0.3360
H 0.0918 2.3708 0.7791
H -0.8258 2.6965 -0.6881